Calculated enthalpies of isomers (gas phase, 298.15 K)

**C16H21N5O2 (±4 kJ/mol)**

isomer	relative enthalpy (kJ/mol)
CC(=O)N1CC[C@@H]2[C@@H](NC(=O)c3cnc4c(n3)CCNC4)C[C@@H]21	0
CN(C)[C@@H]1CC[C@@](N(C)c2cccc3cncnc23)([N+](=O)[O-])C1	323
C#CNC(=O)[C@@](CN)(C(C)C)[C@@]12CC[C@@H]1[C@@H]2Oc1nccnn1	451

**C13H15N (±1 kJ/mol)**

isomer	relative enthalpy (kJ/mol)
C(=N\c1ccccc1)/[C@@]12CCC[C@@H]1C2	0
C(=N/c1ccccc1)/[C@@]12CCC[C@@H]1C2	17

**C6H10O4 (±0.8 kJ/mol)**

isomer	relative enthalpy (kJ/mol)
CO/C=C(\O)CCC(=O)O	0
CO/C=C(/O)CCC(=O)O	8

**C16H22 (±1.1 kJ/mol)**

isomer	relative enthalpy (kJ/mol)
CC(C)(C)[C@@H]1C=CCC[C@H]1c1ccccc1	0
CC(C)(C)[C@@H]1C=CCC[C@@H]1c1ccccc1	8

**C16H17NO (±1.2 kJ/mol)**

isomer	relative enthalpy (kJ/mol)
C=C[C@@H](N/C=C\c1ccco1)c1ccc(C)cc1	0
C=C[C@@H](N/C=C/c1ccco1)c1ccc(C)cc1	3

**C10H14N4O2 (±1.1 kJ/mol)**

isomer	relative enthalpy (kJ/mol)
NC(=O)[C@@H]1CCC[C@H]1COc1nccnn1	0
NC(=O)[C@@H]1CCC[C@@H]1COc1nccnn1	9